Enthalpies of homolysis (computed, isolated molecules, 298.15 K, some bonds left out, machine-learned potential, ±1.9 kJ/mol)

**COC(=O)CSSC**

| bond | radicals formed | enthalpy of homolysis (kJ/mol) |
| --- | --- | --- |
| C-O | [CH3] + CSSCC([O])=O | 365.8 |
| C-O | C[O] + CSSC[C]=O | 415.9 |
| C-C | CO[C]=O + [CH2]SSC | 361.5 |
| C-S | [CH2]C(=O)OC + CS[S] | 224.3 |
| S-S | COC(=O)C[S] + C[S] | 274.6 |
| C-S | COC(=O)CS[S] + [CH3] | 253.6 |
| C-H | [CH2]OC(=O)CSSC + [H] | 416.4 |
| C-H | COC(=O)[CH]SSC + [H] | 369.6 |
| C-H | [CH2]SSCC(=O)OC + [H] | 404.5 |

**COC(=O)CSSCF**

| bond | radicals formed | enthalpy of homolysis (kJ/mol) |
| --- | --- | --- |
| C-O | [CH3] + [O]C(=O)CSSCF | 368.5 |
| C-O | C[O] + O=[C]CSSCF | 417.9 |
| C-C | CO[C]=O + [CH2]SSCF | 362.5 |
| C-S | [CH2]C(=O)OC + FCS[S] | 238.0 |
| S-S | COC(=O)C[S] + FC[S] | 275.8 |
| C-S | COC(=O)CS[S] + [CH2]F | 257.5 |
| C-F | [CH2]SSCC(=O)OC + [F] | 447.2 |
| C-H | [CH2]OC(=O)CSSCF + [H] | 419.1 |
| C-H | COC(=O)[CH]SSCF + [H] | 371.3 |
| C-H | COC(=O)CSS[CH]F + [H] | 406.3 |

**COCCSSC**

| bond | radicals formed | enthalpy of homolysis (kJ/mol) |
| --- | --- | --- |
| C-O | [CH3] + CSSCC[O] | 349.1 |
| C-O | C[O] + [CH2]CSSC | 353.6 |
| C-C | [CH2]OC + [CH2]SSC | 339.2 |
| C-S | [CH2]COC + CS[S] | 249.2 |
| S-S | COCC[S] + C[S] | 270.3 |
| C-S | COCCS[S] + [CH3] | 244.5 |
| C-H | [CH2]OCCSSC + [H] | 403.6 |
| C-H | CO[CH]CSSC + [H] | 390.4 |
| C-H | COC[CH]SSC + [H] | 393.6 |
| C-H | [CH2]SSCCOC + [H] | 398.7 |

**COCSSC**

| bond | radicals formed | enthalpy of homolysis (kJ/mol) |
| --- | --- | --- |
| C-O | C[O] + [CH2]SSC | 338.9 |
| C-S | [CH2]OC + CS[S] | 237.4 |
| S-S | COC[S] + C[S] | 271.4 |
| C-S | COCS[S] + [CH3] | 254.3 |
| C-H | [CH2]OCSSC + [H] | 406.1 |
| C-H | CO[CH]SSC + [H] | 387.0 |
| C-H | [CH2]SSCOC + [H] | 401.7 |

**COCSSCC1CO1**

| bond | radicals formed | enthalpy of homolysis (kJ/mol) |
| --- | --- | --- |
| C-O | [CH3] + [O]CSSCC1CO1 | 341.9 |
| C-O | C[O] + [CH2]SSCC1CO1 | 338.5 |
| C-S | [CH2]OC + [S]SCC1CO1 | 241.2 |
| S-S | COC[S] + [S]CC1CO1 | 277.6 |
| C-S | COCS[S] + [CH2]C1CO1 | 246.7 |
| C-C | [CH2]SSCOC + [CH]1CO1 | 381.7 |
| C-H | [CH2]OCSSCC1CO1 + [H] | 405.0 |
| C-H | CO[CH]SSCC1CO1 + [H] | 387.5 |
| C-H | COCSS[CH]C1CO1 + [H] | 389.6 |
| C-H | COCSSC[C]1CO1 + [H] | 435.1 |
| C-H | COCSSCC1[CH]O1 + [H] | 433.2 |

**COCSSCC=O**

| bond | radicals formed | enthalpy of homolysis (kJ/mol) |
| --- | --- | --- |
| C-O | [CH3] + [O]CSSCC=O | 353.2 |
| C-O | C[O] + [CH2]SSCC=O | 345.6 |
| C-S | [CH2]OC + O=CCS[S] | 249.5 |
| S-S | COC[S] + O=CC[S] | 281.4 |
| C-S | COCS[S] + [CH2]C=O | 227.9 |
| C-C | [CH2]SSCOC + [CH]=O | 329.7 |
| C-H | [CH2]OCSSCC=O + [H] | 410.0 |
| C-H | CO[CH]SSCC=O + [H] | 385.2 |
| C-H | COCSS[CH]C=O + [H] | 368.4 |
| C-H | COCSSC[C]=O + [H] | 378.6 |